## Computed conformers (gas phase, atoms numbered as in the SMILES, hydrogens last, from a machine-learned potential, ±0.1 kcal/mol)

### O=C(O)CNc1cccc(Br)c1

conformer  shape                                                                   ΔE (kcal/mol)
1          O1-C2-O3-H13 -1°; O1-C2-C4-N5 -9°; C2-C4-N5-C6 164°; C4-N5-C6-C7 -164°  0.00
2          O1-C2-O3-H13 -1°; O1-C2-C4-N5 -10°; C2-C4-N5-C6 163°; C4-N5-C6-C7 18°   0.19
3          O1-C2-O3-H13 1°; O1-C2-C4-N5 19°; C2-C4-N5-C6 65°; C4-N5-C6-C7 -163°    1.08
4          O1-C2-O3-H13 1°; O1-C2-C4-N5 19°; C2-C4-N5-C6 65°; C4-N5-C6-C7 20°      1.26
5          O1-C2-O3-H13 1°; O1-C2-C4-N5 -147°; C2-C4-N5-C6 59°; C4-N5-C6-C7 19°    1.58

### C=C/C=C\C(=C)O

conformer  shape                                                    ΔE (kcal/mol)
1          C1-C2-C3-C4 180°; C3-C4-C5-C6 -179°; C4-C5-O7-H15 -180°  0.00
2          C1-C2-C3-C4 -174°; C3-C4-C5-C6 41°; C4-C5-O7-H15 -174°   1.67
3          C1-C2-C3-C4 -176°; C3-C4-C5-C6 -158°; C4-C5-O7-H15 25°   2.00
4          C1-C2-C3-C4 -175°; C3-C4-C5-C6 48°; C4-C5-O7-H15 17°     2.46
5          C1-C2-C3-C4 51°; C3-C4-C5-C6 -174°; C4-C5-O7-H15 -6°     3.03

### C=C[C@@H](O)OC

conformer  shape                                                    ΔE (kcal/mol)
1          C1-C2-C3-O4 17°; C2-C3-O4-H11 54°; C2-C3-O5-C6 170°      0.00
2          C1-C2-C3-O4 -125°; C2-C3-O4-H11 53°; C2-C3-O5-C6 171°    0.07
3          C1-C2-C3-O4 106°; C2-C3-O4-H11 53°; C2-C3-O5-C6 171°     0.93
4          C1-C2-C3-O4 7°; C2-C3-O4-H11 -173°; C2-C3-O5-C6 -58°     1.17
5          C1-C2-C3-O4 -151°; C2-C3-O4-H11 -171°; C2-C3-O5-C6 -69°  2.31

### O=CN(CCC(=O)O)Cc1ccc(Cl)cc1

conformer  shape                                                                                        ΔE (kcal/mol)
1          O1-C2-N3-C4 -2°; C2-N3-C4-C5 77°; N3-C4-C5-C6 71°; C4-C5-C6-O7 8°; C5-C6-O8-H22 -179°        0.00
2          O1-C2-N3-C4 177°; C2-N3-C4-C5 -111°; N3-C4-C5-C6 63°; C4-C5-C6-O7 17°; C5-C6-O8-H22 -179°    0.39
3          O1-C2-N3-C4 -3°; C2-N3-C4-C5 105°; N3-C4-C5-C6 80°; C4-C5-C6-O7 26°; C5-C6-O8-H22 -179°      1.13
4          O1-C2-N3-C4 173°; C2-N3-C4-C5 121°; N3-C4-C5-C6 -52°; C4-C5-C6-O7 122°; C5-C6-O8-H22 178°    1.76
5          O1-C2-N3-C4 -178°; C2-N3-C4-C5 108°; N3-C4-C5-C6 -60°; C4-C5-C6-O7 141°; C5-C6-O8-H22 -179°  2.21

### Clc1ccc(/C=C\C=C/c2cccs2)cc1

conformer  shape                                                   ΔE (kcal/mol)
1          C4-C5-C6-C7 -34°; C6-C7-C8-C9 166°; C8-C9-C10-C11 -28°  0.00
2          C4-C5-C6-C7 137°; C6-C7-C8-C9 -177°; C8-C9-C10-C11 37°  1.48
3          C4-C5-C6-C7 -43°; C6-C7-C8-C9 179°; C8-C9-C10-C11 39°   1.49
4          C4-C5-C6-C7 48°; C6-C7-C8-C9 50°; C8-C9-C10-C11 -141°   3.18

### Clc1ccc(/C=C\C=C\c2cccs2)cc1

conformer  shape                                                    ΔE (kcal/mol)
1          C4-C5-C6-C7 142°; C6-C7-C8-C9 177°; C8-C9-C10-C11 -179°  0.00
2          C4-C5-C6-C7 40°; C6-C7-C8-C9 -176°; C8-C9-C10-C11 -3°    1.12
3          C4-C5-C6-C7 44°; C6-C7-C8-C9 37°; C8-C9-C10-C11 -176°    4.07
4          C4-C5-C6-C7 46°; C6-C7-C8-C9 36°; C8-C9-C10-C11 9°       5.27